Geometry (computed, gas phase, Å, at the energy minimum)

36
C11H20O5
C -1.7244 2.8357 -2.7852
C 2.2723 -4.1144 0.7879
C -0.0016 0.5090 2.1086
C -0.1673 4.4477 -2.1421
H -2.2687 0.5748 0.3560
H -2.4955 3.6041 -2.7091
O 1.8054 -2.8972 0.2538
H -0.9737 0.2977 2.5638
C 0.4513 -2.6158 0.5742
C 0.2817 -2.0861 1.9931
O -1.2330 -1.0603 -0.0944
H 0.7688 4.8741 -2.4865
H 1.8089 -0.5930 1.6591
H 1.6379 -4.9489 0.4747
H 1.2528 -0.7147 3.3047
O -1.7745 2.1634 -1.5211
H 0.7190 -2.8218 2.6703
C 0.9095 -0.7158 2.2689
H -0.0979 -2.1106 -1.4528
C -1.3070 0.3380 -0.1028
H -0.7849 -2.0583 2.2194
O -0.4811 3.3826 -3.0229
C 0.0105 -1.6238 -0.4858
H 3.2769 -4.2660 0.4032
C -0.2120 1.0545 0.6954
H -1.9253 2.1271 -3.5810
O -1.0262 0.2705 -2.5074
H -0.9475 5.2130 -2.1681
H 0.4404 1.3168 2.6947
H 0.7340 1.0472 0.1488
H -0.0503 4.0916 -1.1182
H 2.3133 -4.0963 1.8800
H -0.5194 2.0993 0.7542
C -1.3413 0.8782 -1.5237
H -0.1365 -3.5372 0.4781
H 0.7854 -0.8652 -0.5877
SMILES: COCOC(=O)[C@@H]1CCCC[C@H](OC)CO1